Geometry and vibrations of CC(C)(O)CS(C)(=O)=O, C5H12O3S (computed, isolated molecules, Å, at the energy minimum)

21
CC(C)(O)CS(C)(=O)=O C5H12O3S
H -0.7968 -0.0438 -2.7049
C 0.2493 -0.6570 -0.9221
H -0.6124 1.2919 -0.6375
H -0.3606 -2.3919 0.2287
H 0.0013 -1.6146 -2.8149
H -0.1766 3.0525 1.1707
C 0.5528 -1.9381 -0.1555
H -0.0391 2.5600 2.8820
H 1.2148 -1.7484 0.6873
C -0.5406 0.3601 -0.0757
C -0.5738 -0.9610 -2.1617
S 0.2346 0.7485 1.4799
O 1.6417 0.9488 1.2393
H -1.5419 2.2121 1.9865
H -1.5373 -0.0071 0.1667
O -0.1783 -0.2051 2.4669
H 1.9465 0.2344 -0.6249
H -1.5063 -1.4585 -1.8985
H 1.0426 -2.6391 -0.8288
C -0.4626 2.3117 1.9114
O 1.4427 -0.0556 -1.3951

Vibrational wavenumbers, cm⁻¹: 64, 110, 171, 213, 232, 244, 268, 279, 296, 348, 371, 401, 448, 462, 504, 542, 575, 739, 764, 812, 871, 937, 951, 970, 981, 1007, 1026, 1130, 1167, 1168, 1253, 1284, 1295, 1353, 1362, 1399, 1421, 1434, 1442, 1462, 1463, 1484, 1497, 1507, 1519, 3044, 3046, 3060, 3063, 3126, 3127, 3132, 3134, 3137, 3167, 3177, 3751
Zero-point energy: 4.785 eV
Entropy at 298.15 K (vibrations below 60 cm^-1 counted as 60): 414.2 J/(mol K)
Rotational constants (GHz): 2.508, 0.954, 0.934